Relaxed molecules, computed positions (Å). Atoms in no particular order

atom x y z
C1 0.238 -1.155 2.012
H2 1.146 -0.553 2.032
H3 0.983 2.616 -2.132
H4 -1.431 2.310 -0.524
H5 0.363 -2.034 -1.346
N6 0.328 2.927 -1.427
H7 -1.255 1.877 -2.232
H8 0.848 2.999 -0.562
C9 0.740 -1.942 -0.330
H10 0.991 -2.933 0.046
H11 0.474 -2.136 2.421
N12 -0.232 0.617 -0.954
H13 -0.497 -0.684 2.664
H14 -1.451 0.591 0.708
C15 -0.726 1.950 -1.282
C16 -0.282 -1.281 0.579
H17 1.651 -1.345 -0.373
C18 -0.703 0.073 0.090
H19 -1.188 -1.896 0.607

Bonds of each atom but hydrogen, with their lengths:
C1: H2 1.090, H11 1.089, H13 1.090, C16 1.530
N6: H3 1.011, H8 1.012, C15 1.444
C9: H5 1.088, H10 1.089, C16 1.519, H17 1.090
N12: C15 1.459, C18 1.268
C15: H4 1.096, N6 1.444, H7 1.090, N12 1.459
C16: C1 1.530, C9 1.519, C18 1.500, H19 1.095
C18: N12 1.268, H14 1.100, C16 1.500

Double bond: N12=C18

SMILES: CC(C)/C=N/CN

Atoms in the order of the SMILES: C9, C16, C1, C18, N12, C15, N6

---

atom x y z
N1 -0.542 -2.861 -0.922
F2 -0.543 1.188 3.056
H3 -1.741 -0.452 0.509
C4 1.943 0.415 -1.454
C5 -1.228 0.220 2.429
F6 -0.759 -0.949 2.887
C7 -1.111 0.327 0.936
H8 2.481 1.209 -0.935
C9 -0.322 -0.612 -1.837
H10 -0.687 -0.454 -2.838
F11 -2.501 0.319 2.829
H12 2.412 -0.536 -1.200
C13 0.329 0.202 0.456
H14 -1.532 1.291 0.651
N15 -0.434 -1.822 -1.384
C16 0.469 0.405 -1.052
H17 0.949 0.940 0.964
H18 0.723 -0.779 0.731
H19 2.054 0.571 -2.526
H20 0.038 1.378 -1.301

Bonds of each atom but hydrogen, with their lengths:
N1: N15 1.142
F2: C5 1.341
C4: H8 1.091, H12 1.090, C16 1.528, H19 1.089
C5: F2 1.341, F6 1.340, C7 1.501, F11 1.338
F6: C5 1.340
C7: H3 1.089, C5 1.501, C13 1.523, H14 1.090
C9: H10 1.077, N15 1.297, C16 1.509
F11: C5 1.338
C13: C7 1.523, C16 1.528, H17 1.090, H18 1.092
N15: N1 1.142, C9 1.297
C16: C4 1.528, C9 1.509, C13 1.528, H20 1.093

Double bonds: N1=N15, C9=N15

SMILES: C[C@@H](C=[N+]=[N-])CCC(F)(F)F

Atoms in the order of the SMILES: C4, C16, C9, N15, N1, C13, C7, C5, F11, F2, F6